## Calculated tautomeric equilibria (isolated molecules, 298.15 K, from a machine-learned potential, ±0.6 kcal/mol)

tautomer A: tautomer B; ΔH (A to B) (kcal/mol); ΔG (A to B) (kcal/mol)
- NCC1(Oc2nc[nH]n2)CCCCC1: NCC1(Oc2ncn[nH]2)CCCCC1; -1.5; -1.3
- NCC1(Oc2nc[nH]n2)CCCCC1: NCC1(Oc2nnc[nH]2)CCCCC1; 5.5; 5.6
- FC(F)(F)c1ccncc1S: FC(F)(F)C1C=CN=CC1=S; 26.9; 27.0
- CCOC1(O)C(OC(=O)C2CCNCC2)CCCC1(Cl)[N+](=O)[O-]: CCOC1(O)C(OC(O)=C2CCNCC2)CCCC1(Cl)[N+](=O)[O-]; 31.9; 31.5